**Conformers of CN(C)[C@@]12CCCCC[C@H]1CCN2 (calculated, gas phase, atoms numbered as in the SMILES, hydrogens last, ±0.1 kcal/mol)**

conformer: shape | energy above the lowest (kcal/mol)
1: C1-N2-C4-C5 178° | 0.00
2: C1-N2-C4-C5 -178° | 3.57
3: C1-N2-C4-C5 -52° | 5.91